Vibrations of CC(=O)[C@@]12CCC[C@@H](NO)[C@@]13CCCCC[C@H]3C2, C15H25NO2 (computed, gas phase, harmonic)

Frequencies (harmonic, cm-1): 58, 70, 74, 118, 130, 138, 163, 197, 217, 231, 247, 281, 288, 301, 315, 321, 333, 349, 366, 386, 397, 439, 450, 504, 508, 515, 574, 591, 633, 642, 707, 754, 814, 828, 839, 845, 858, 880, 895, 908, 932, 940, 955, 967, 994, 1003, 1005, 1021, 1044, 1049, 1063, 1072, 1086, 1100, 1107, 1135, 1148, 1158, 1174, 1197, 1213, 1217, 1231, 1244, 1258, 1261, 1271, 1282, 1294, 1302, 1311, 1320, 1344, 1346, 1361, 1375, 1382, 1384, 1388, 1391, 1396, 1397, 1403, 1410, 1414, 1476, 1483, 1486, 1490, 1492, 1493, 1494, 1500, 1503, 1507, 1519, 1531, 1750, 3000, 3014, 3017, 3021, 3023, 3026, 3032, 3041, 3046, 3052, 3061, 3062, 3063, 3064, 3068, 3072, 3077, 3078, 3094, 3106, 3115, 3124, 3155, 3490, 3839
Zero-point energy: 1016.7 kJ/mol
Entropy at 298.15 K (vibrations below 60 cm^-1 counted as 60): 540.3 J/(mol K)
Rotational constants (GHz): 0.496, 0.422, 0.349